## Reaction energies (calculated, gas phase, 298.15 K, ±0.6 kcal/mol)

reaction,type,reaction enthalpy (kcal/mol),Gibbs energy of reaction (kcal/mol)
O=CN1CCOCC1 + ClCl (chlorine) -> O=CN1CCOCC1Cl + Cl (hydrogen chloride),chlorination of a saturated carbon,-30.8,-30.2
O=CN1CCOCC1 + OO (hydrogen peroxide) -> O=C(O)N1CCOCC1 + O (water),oxidation of the C(=O)-H group with hydrogen peroxide,-82.3,-81.0
CSCC1CCC1 + [H][H] (hydrogen) -> CCC(C)CSC,opening of the four-membered ring with hydrogen,-34.8,-27.5
CSCC1CCC1 + ClCl (chlorine) -> CSCC1CC(Cl)C1 + Cl (hydrogen chloride),chlorination of a saturated carbon,-32.1,-31.6
O=C(CC1CC1)NCS + C (methane) -> CCC1CC1 (ethylcyclopropane) + O=CNCS,exchange of groups with methane,9.8,7.4
O=C(CC1CC1)NCS + O (water) -> NCS + O=C(O)CC1CC1 (carboxymethylcyclopropane),hydrolysis of the C(=O)-N bond,6.1,4.1
CC(O)(O)C(F)(F)F -> C=C(O)C(F)(F)F + O (water),loss of water,19.7,8.1
CC(O)(O)C(F)(F)F + ClCl (chlorine) -> OC(O)(CCl)C(F)(F)F + Cl (hydrogen chloride),chlorination of a saturated carbon,-25.8,-25.1